## Computed reaction energies (isolated molecules, 298.15 K, from a machine-learned potential, ±0.6 kcal/mol)

reaction	type	reaction enthalpy (kcal/mol)
ONc1ccsc1 + ClCl -> ONc1cscc1Cl + Cl	chlorination of the aromatic ring	-28.2
ONc1ccsc1 + O[N+](=O)[O-] -> O=[N+]([O-])c1cc(NO)cs1 + O	nitration of the aromatic ring with nitric acid	-26.5
ONc1ccsc1 + O[N+](=O)[O-] -> O=[N+]([O-])c1sccc1NO + O	nitration of the aromatic ring with nitric acid	-30.0
ONc1ccsc1 + ClCl -> ONc1csc(Cl)c1 + Cl	chlorination of the aromatic ring	-25.4
CS(=O)(=O)C1CCC1=O + CN -> CN=C1CCC1S(C)(=O)=O + O	imine formation with methylamine	-3.0
CS(=O)(=O)C1CCC1=O + C#N -> CS(=O)(=O)C1CCC1(O)C#N	addition of hydrogen cyanide to the carbonyl group	-11.3
CS(=O)(=O)C1CCC1=O + ClCl -> O=C1CCC1S(=O)(=O)CCl + Cl	chlorination of a saturated carbon	-22.6
CS(=O)(=O)C1CCC1=O + [H][H] -> CS(=O)(=O)C1CCC1O	hydrogenation of the C=O bond	-16.6